## Reaction enthalpies from bond strengths (calculated, isolated molecules, 298.15 K, bond dissociation enthalpies in kJ/mol, ±3 kJ/mol)

CC(=O)Nc1cccc(C=CC[N+](=O)[O-])c1 + water, O -> CC(=O)NO + O=[N+]([O-])CC=Cc1ccccc1
Broken: N-C in CC(=O)Nc1cccc(C=CC[N+](=O)[O-])c1 461, O-H in water, O 496
Formed: N-O in CC(=O)NO 294, C-H in O=[N+]([O-])CC=Cc1ccccc1 472
ΔH = 957 - 766 = 191 kJ/mol